Deprotonation enthalpies (computed, gas phase, 298.15 K, machine-learned potential, ±0.5 kcal/mol)

OCCC=CC=N[SiH3]:

{"ion_formed": "[O-]CCC=CC=N[SiH3]", "atom": "O", "deprotonation_enthalpy_kcal_per_mol": 365.5}

OCN=CC=CB(O)O:

{"ion_formed": "[O-]B(O)C=CC=NCO", "atom": "O", "deprotonation_enthalpy_kcal_per_mol": 347.7}
{"ion_formed": "[O-]CN=CC=CB(O)O", "atom": "O", "deprotonation_enthalpy_kcal_per_mol": 358.4}

SC=CC=NCCl:

{"ion_formed": "[S-]C=CC=NCCl", "atom": "S", "deprotonation_enthalpy_kcal_per_mol": 328.9}

CC(=O)OC=CC=O:

{"ion_formed": "[CH2-]C(=O)OC=CC=O", "atom": "C", "deprotonation_enthalpy_kcal_per_mol": 347.9}